## Conformers of CC(=O)C[C@](O)(C#N)CF (computed, gas phase, atoms numbered as in the SMILES, hydrogens last, machine-learned potential, ±0.1 kcal/mol)

conformer: shape | energy above the lowest (kcal/mol)
1: C1-C2-C4-C5 159°; C2-C4-C5-O6 59°; C4-C5-O6-H16 -54°; C4-C5-C9-F10 57°; hydrogen bond O6-H···O3 1.95 Å | 0.00
2: C1-C2-C4-C5 -162°; C2-C4-C5-O6 -58°; C4-C5-O6-H16 51°; C4-C5-C9-F10 52°; hydrogen bond O6-H···O3 1.94 Å | 0.96
3: C1-C2-C4-C5 -135°; C2-C4-C5-O6 -52°; C4-C5-O6-H16 33°; C4-C5-C9-F10 -51°; hydrogen bond O6-H···O3 1.83 Å | 1.74
4: C1-C2-C4-C5 -159°; C2-C4-C5-O6 177°; C4-C5-O6-H16 172°; C4-C5-C9-F10 -168° | 2.44
5: C1-C2-C4-C5 -168°; C2-C4-C5-O6 173°; C4-C5-O6-H16 77°; C4-C5-C9-F10 -62° | 3.54